Electron affinities of radicals, computed (gas phase, 298.15 K, machine-learned potential, ±0.02 eV)

radical: anion | electron affinity (eV)
C=CCNC(=O)[CH]Cc1ccccc1: C=CCNC(=O)[CH-]Cc1ccccc1 | 1.730
[CH2]C(=O)Nc1ccccc1C=O: [CH2-]C(=O)Nc1ccccc1C=O | 2.128
CCc1cocc1C[O]: CCc1cocc1C[O-] | 2.167
O=C([CH]C1CO1)N=Cc1ccc(Cl)cc1: O=C([CH-]C1CO1)N=Cc1ccc(Cl)cc1 | 2.521
CC1C[C](C(F)(F)F)C(=O)O1: CC1C[C-](C(F)(F)F)C(=O)O1 | 2.665
C=CC[N]C(=O)CCc1ccccc1: C=CC[N-]C(=O)CCc1ccccc1 | 2.876
CC(=O)[N]c1ccccc1C=O: CC(=O)[N-]c1ccccc1C=O | 3.087
[O]C(=O)c1nccc(C=O)n1: O=Cc1ccnc(C(=O)[O-])n1 | 3.753